Calculated vibrations (gas phase, harmonic)

**N#Cc1nc(CCC[C@@]23CCC[C@@H]2[C@H](B(O)O)SC3)no1, C13H18BN3O3S**

Harmonic vibrations (cm^-1): 15, 17, 32, 43, 58, 68, 92, 112, 123, 131, 162, 191, 226, 239, 258, 276, 329, 338, 341, 359, 412, 432, 470, 484, 489, 526, 548, 553, 572, 599, 642, 652, 665, 685, 717, 740, 743, 773, 795, 806, 824, 866, 882, 882, 902, 920, 939, 942, 991, 999, 1019, 1030, 1034, 1050, 1053, 1058, 1075, 1090, 1105, 1116, 1126, 1165, 1180, 1195, 1230, 1241, 1244, 1252, 1280, 1289, 1296, 1300, 1328, 1332, 1340, 1348, 1356, 1361, 1363, 1387, 1391, 1416, 1438, 1481, 1484, 1490, 1497, 1497, 1509, 1519, 1550, 1608, 2308, 3006, 3026, 3038, 3046, 3048, 3049, 3056, 3057, 3060, 3066, 3087, 3096, 3099, 3107, 3112, 3115, 3795, 3850
Zero-point energy: 825.4 kJ/mol
Entropy at 298.15 K (vibrations below 60 cm^-1 counted as 60): 610.7 J/(mol K)
Rotational constants (GHz): 0.540, 0.134, 0.133

**N#Cc1nc(CCC[C@@]23CCC[C@H]2[C@@H](B(O)O)SC3)no1, C13H18BN3O3S**

Harmonic vibrations (cm^-1): 10, 20, 31, 50, 62, 88, 110, 124, 129, 150, 163, 206, 215, 232, 272, 289, 316, 328, 340, 366, 417, 430, 443, 464, 502, 514, 549, 552, 567, 602, 632, 685, 694, 703, 711, 721, 742, 757, 764, 782, 810, 825, 859, 900, 913, 920, 921, 980, 991, 1004, 1016, 1030, 1033, 1049, 1055, 1066, 1078, 1098, 1116, 1127, 1136, 1153, 1179, 1197, 1210, 1222, 1243, 1263, 1273, 1285, 1296, 1308, 1322, 1335, 1343, 1354, 1360, 1368, 1383, 1392, 1408, 1414, 1440, 1481, 1487, 1490, 1497, 1505, 1510, 1524, 1549, 1607, 2307, 2989, 3044, 3046, 3048, 3054, 3055, 3059, 3066, 3079, 3087, 3094, 3104, 3108, 3116, 3127, 3128, 3736, 3847
Zero-point energy: 826.3 kJ/mol
Entropy at 298.15 K (vibrations below 60 cm^-1 counted as 60): 603.3 J/(mol K)
Rotational constants (GHz): 0.500, 0.168, 0.162

**C[Si](C)(C)/C=C\C#N, C6H11NSi**

Harmonic vibrations (cm^-1): 44, 97, 147, 154, 156, 172, 172, 204, 216, 222, 301, 339, 484, 577, 649, 684, 684, 708, 714, 729, 783, 786, 871, 872, 878, 940, 1005, 1199, 1292, 1292, 1299, 1385, 1457, 1461, 1462, 1469, 1472, 1480, 1606, 2268, 3029, 3030, 3031, 3112, 3112, 3113, 3114, 3122, 3123, 3130, 3179
Zero-point energy: 399.7 kJ/mol
Entropy at 298.15 K (vibrations below 60 cm^-1 counted as 60): 432.1 J/(mol K)
Rotational constants (GHz): 2.574, 1.132, 1.046